**Conformers, calculated (gas phase, atoms numbered as in the SMILES, hydrogens last, from a machine-learned potential, ±0.4 kJ/mol)**

**CO[C@H]1CC[C@H](C(N)=O)[C@H](SC)C1**

| conformer | shape | energy above the lowest (kJ/mol) |
| --- | --- | --- |
| 1 | C1-O2-C3-C4 73°; C5-C6-C7-N8 6°; C6-C7-N8-H23 -173°; C6-C10-S11-C12 108°; O2 on C3 equatorial; C7 on C6 equatorial; S11 on C10 axial | 0.00 |
| 2 | C1-O2-C3-C4 77°; C5-C6-C7-N8 1°; C6-C7-N8-H23 -171°; C6-C10-S11-C12 145°; O2 on C3 equatorial; C7 on C6 equatorial; S11 on C10 axial | 3.43 |
| 3 | C1-O2-C3-C4 -64°; C5-C6-C7-N8 162°; C6-C7-N8-H23 -14°; C6-C10-S11-C12 81°; O2 on C3 equatorial; C7 on C6 equatorial; S11 on C10 axial | 17.58 |
| 4 | C1-O2-C3-C4 79°; C5-C6-C7-N8 175°; C6-C7-N8-H23 173°; C6-C10-S11-C12 71° | 17.69 |
| 5 | C1-O2-C3-C4 167°; C5-C6-C7-N8 171°; C6-C7-N8-H23 22°; C6-C10-S11-C12 72° | 17.71 |

**CO[C@H]1CC[C@@H](C(N)=O)[C@@H](SC)C1**

| conformer | shape | energy above the lowest (kJ/mol) |
| --- | --- | --- |
| 1 | C1-O2-C3-C4 69°; C5-C6-C7-N8 164°; C6-C7-N8-H23 -179°; C6-C10-S11-C12 -59°; O2 on C3 equatorial; C7 on C6 axial; S11 on C10 equatorial | 0.00 |
| 2 | C1-O2-C3-C4 166°; C5-C6-C7-N8 163°; C6-C7-N8-H23 -7°; C6-C10-S11-C12 -59°; O2 on C3 equatorial; C7 on C6 axial; S11 on C10 equatorial | 0.54 |
| 3 | C1-O2-C3-C4 68°; C5-C6-C7-N8 -146°; C6-C7-N8-H23 -17°; C6-C10-S11-C12 -155°; O2 on C3 equatorial; C7 on C6 axial; S11 on C10 equatorial | 4.51 |
| 4 | C1-O2-C3-C4 -55°; C5-C6-C7-N8 169°; C6-C7-N8-H23 -177°; C6-C10-S11-C12 -60°; O2 on C3 equatorial; C7 on C6 axial; S11 on C10 equatorial | 7.37 |
| 5 | C1-O2-C3-C4 -55°; C5-C6-C7-N8 -131°; C6-C7-N8-H23 -171°; C6-C10-S11-C12 89°; O2 on C3 equatorial; C7 on C6 axial; S11 on C10 equatorial | 8.53 |

**CO[C@H]1CC[C@@H](CN)[C@H](Cl)C1**

| conformer | shape | energy above the lowest (kJ/mol) |
| --- | --- | --- |
| 1 | C1-O2-C3-C4 72°; C5-C6-C7-N8 70°; C6-C7-N8-H23 -161°; O2 on C3 axial; C7 on C6 equatorial; Cl10 on C9 equatorial | 0.00 |
| 2 | C1-O2-C3-C4 166°; C5-C6-C7-N8 70°; C6-C7-N8-H23 68°; O2 on C3 axial; C7 on C6 equatorial; Cl10 on C9 equatorial | 1.63 |
| 3 | C1-O2-C3-C4 73°; C5-C6-C7-N8 -59°; C6-C7-N8-H23 -162°; O2 on C3 axial; C7 on C6 equatorial; Cl10 on C9 equatorial | 1.86 |
| 4 | C1-O2-C3-C4 164°; C5-C6-C7-N8 -67°; C6-C7-N8-H23 169°; O2 on C3 axial; C7 on C6 equatorial; Cl10 on C9 equatorial | 2.78 |
| 5 | C1-O2-C3-C4 167°; C5-C6-C7-N8 -65°; C6-C7-N8-H23 58°; O2 on C3 axial; C7 on C6 equatorial; Cl10 on C9 equatorial | 3.53 |